Computed conformers (isolated molecules, atoms numbered as in the SMILES, hydrogens last, from a machine-learned potential, ±0.4 kJ/mol):

**F[C@@H](Cc1nccnn1)N1CCCC1**

conformer: shape | ΔE (kJ/mol)
1: F1-C2-C3-C4 179°; C2-C3-C4-N5 68°; F1-C2-N10-C11 -62° | 0.0
2: F1-C2-C3-C4 -60°; C2-C3-C4-N5 116°; F1-C2-N10-C11 -61° | 6.5
3: F1-C2-C3-C4 -57°; C2-C3-C4-N5 117°; F1-C2-N10-C11 69° | 11.8
4: F1-C2-C3-C4 70°; C2-C3-C4-N5 -81°; F1-C2-N10-C11 60° | 18.1
5: F1-C2-C3-C4 44°; C2-C3-C4-N5 -79°; F1-C2-N10-C11 -62° | 18.8

**F[C@@H](Cc1nnno1)OCOC(F)(F)F**

1: F1-C2-C3-C4 -177°; C2-C3-C4-N5 66°; F1-C2-O9-C10 79°; C2-O9-C10-O11 71°; O9-C10-O11-C12 82° | 0.0
2: F1-C2-C3-C4 -172°; C2-C3-C4-N5 12°; F1-C2-O9-C10 98°; C2-O9-C10-O11 -65°; O9-C10-O11-C12 -85° | 3.8
3: F1-C2-C3-C4 69°; C2-C3-C4-N5 118°; F1-C2-O9-C10 69°; C2-O9-C10-O11 67°; O9-C10-O11-C12 77° | 5.5
4: F1-C2-C3-C4 -66°; C2-C3-C4-N5 -29°; F1-C2-O9-C10 70°; C2-O9-C10-O11 75°; O9-C10-O11-C12 -133° | 7.1
5: F1-C2-C3-C4 -177°; C2-C3-C4-N5 43°; F1-C2-O9-C10 -61°; C2-O9-C10-O11 -82°; O9-C10-O11-C12 -80° | 8.1